Conformers (calculated, isolated molecules, atoms numbered as in the SMILES, hydrogens last, from a machine-learned potential, ±0.4 kJ/mol)

C=C(C)/C=C\[C@H](O)NC(C)=O

conformer: shape, energy above the lowest (kJ/mol)
1: C1-C2-C4-C5 -174°; C4-C5-C6-O7 -160°; C5-C6-O7-H20 177°; C5-C6-N8-C9 178°; C6-N8-C9-C10 -177°; hydrogen bond O7-H···O11 2.16 Å, 0.0
2: C1-C2-C4-C5 -175°; C4-C5-C6-O7 -159°; C5-C6-O7-H20 176°; C5-C6-N8-C9 178°; C6-N8-C9-C10 -176°; hydrogen bond O7-H···O11 2.17 Å, 0.0
3: C1-C2-C4-C5 -50°; C4-C5-C6-O7 -130°; C5-C6-O7-H20 -65°; C5-C6-N8-C9 72°; C6-N8-C9-C10 173°; hydrogen bond O7-H···O11 2.08 Å, 8.4
4: C1-C2-C4-C5 177°; C4-C5-C6-O7 -80°; C5-C6-O7-H20 -60°; C5-C6-N8-C9 72°; C6-N8-C9-C10 175°; hydrogen bond O7-H···O11 2.11 Å, 9.5
5: C1-C2-C4-C5 61°; C4-C5-C6-O7 177°; C5-C6-O7-H20 -67°; C5-C6-N8-C9 68°; C6-N8-C9-C10 -178°; hydrogen bond O7-H···O11 2.04 Å, 14.7

C=C(C)/C=C/[C@H](O)OC(F)(F)F

1: C1-C2-C4-C5 -180°; C4-C5-C6-O7 -7°; C5-C6-O7-H21 171°; C5-C6-O8-C9 -149°; C6-O8-C9-F10 68°, 0.0
2: C1-C2-C4-C5 -180°; C4-C5-C6-O7 -126°; C5-C6-O7-H21 175°; C5-C6-O8-C9 -150°; C6-O8-C9-F10 67°, 0.7
3: C1-C2-C4-C5 -180°; C4-C5-C6-O7 128°; C5-C6-O7-H21 -49°; C5-C6-O8-C9 -146°; C6-O8-C9-F10 -55°, 1.0

C=C(C)/C=C/[C@H](O)[S@](C)=O

1: C1-C2-C4-C5 179°; C4-C5-C6-O7 3°; C5-C6-O7-H19 -86°; C5-C6-S8-C9 -162°; hydrogen bond O7-H···O10 1.93 Å, 0.0
2: C1-C2-C4-C5 180°; C4-C5-C6-O7 -137°; C5-C6-O7-H19 -161°; C5-C6-S8-C9 -85°; hydrogen bond O7-H···O10 2.11 Å, 0.9
3: C1-C2-C4-C5 -180°; C4-C5-C6-O7 -129°; C5-C6-O7-H19 -86°; C5-C6-S8-C9 -164°; hydrogen bond O7-H···O10 1.95 Å, 2.0
4: C1-C2-C4-C5 179°; C4-C5-C6-O7 11°; C5-C6-O7-H19 -167°; C5-C6-S8-C9 -78°; hydrogen bond O7-H···O10 2.18 Å, 4.9
5: C1-C2-C4-C5 36°; C4-C5-C6-O7 3°; C5-C6-O7-H19 -86°; C5-C6-S8-C9 -162°; hydrogen bond O7-H···O10 1.93 Å, 12.4

C=C(C)/C=C\[C@H](O)[S@](C)=O

1: C1-C2-C4-C5 -50°; C4-C5-C6-O7 -139°; C5-C6-O7-H19 -85°; C5-C6-S8-C9 -165°; hydrogen bond O7-H···O10 1.96 Å, 0.0
2: C1-C2-C4-C5 45°; C4-C5-C6-O7 -101°; C5-C6-O7-H19 -82°; C5-C6-S8-C9 -166°; hydrogen bond O7-H···O10 2.00 Å, 3.3
3: C1-C2-C4-C5 -173°; C4-C5-C6-O7 -137°; C5-C6-O7-H19 -160°; C5-C6-S8-C9 -85°; hydrogen bond O7-H···O10 2.14 Å, 3.7
4: C1-C2-C4-C5 -180°; C4-C5-C6-O7 -157°; C5-C6-O7-H19 -85°; C5-C6-S8-C9 -165°; hydrogen bond O7-H···O10 1.95 Å, 3.7
5: C1-C2-C4-C5 53°; C4-C5-C6-O7 -132°; C5-C6-O7-H19 -162°; C5-C6-S8-C9 -85°; hydrogen bond O7-H···O10 2.13 Å, 4.8

C=C(C)/C=C/[C@H](O)c1ccc(Cl)cc1

1: C1-C2-C4-C5 179°; C4-C5-C6-O7 -121°; C5-C6-O7-H23 52°; C5-C6-C8-C9 119°, 0.0
2: C1-C2-C4-C5 179°; C4-C5-C6-O7 -118°; C5-C6-O7-H23 50°; C5-C6-C8-C9 -74°, 0.1
3: C1-C2-C4-C5 180°; C4-C5-C6-O7 2°; C5-C6-O7-H23 -173°; C5-C6-C8-C9 63°, 2.4
4: C1-C2-C4-C5 -180°; C4-C5-C6-O7 -126°; C5-C6-O7-H23 -173°; C5-C6-C8-C9 -101°, 3.6
5: C1-C2-C4-C5 -180°; C4-C5-C6-O7 117°; C5-C6-O7-H23 -40°; C5-C6-C8-C9 -74°, 5.2

C=C(C)/C=C/[C@H](O)c1cccs1

1: C1-C2-C4-C5 -180°; C4-C5-C6-O7 4°; C5-C6-O7-H21 -167°; C5-C6-C8-C9 -131°, 0.0
2: C1-C2-C4-C5 179°; C4-C5-C6-O7 -126°; C5-C6-O7-H21 -169°; C5-C6-C8-C9 -110°, 1.8
3: C1-C2-C4-C5 179°; C4-C5-C6-O7 0°; C5-C6-O7-H21 -77°; C5-C6-C8-C9 -144°, 1.9
4: C1-C2-C4-C5 -179°; C4-C5-C6-O7 137°; C5-C6-O7-H21 -58°; C5-C6-C8-C9 -110°, 5.4
5: C1-C2-C4-C5 -180°; C4-C5-C6-O7 9°; C5-C6-O7-H21 55°; C5-C6-C8-C9 82°, 9.2